One bond to hydrogen stretched or pressed: calculated positions (Å) and forces (kcal/mol/Å, ±0.2); atoms in the order of the SMILES, hydrogens last

molecule	bond	relaxed length (Å)	length (Å)	force on H, away from its neighbour (kcal/mol/Å)	energy above the relaxed shape (kcal/mol)
O=C(O)[C@@H](NCc1ccccc1)c1ccccc1	C11–H27	1.081	1.406	-109.6	24.1
Nc1ccc(C2CCCC2)cc1	C7–H19	1.090	1.309	-89.1	12.0
CC(C)CBC(=O)O	C3–H14	1.091	0.959	147.7	8.5
C=C[C@@H](CC)OC(=O)Cc1ccc(N)cc1	C5–H24	1.089	1.198	-60.9	3.7

## O=C(O)[C@@H](NCc1ccccc1)c1ccccc1

33
positions, forces
O 0.706 3.694 -0.798 0.1 -0.4 -0.2
C -0.055 2.800 -1.064 -0.6 0.2 0.0
O -1.178 2.979 -1.779 0.3 0.7 -0.1
C 0.095 1.371 -0.593 0.8 0.5 0.3
N 1.518 1.096 -0.474 -0.5 -0.3 -0.2
C 1.827 -0.160 0.195 0.5 -0.4 0.7
C 1.352 -1.342 -0.614 0.2 -0.5 -2.2
C 1.626 -1.418 -1.981 0.3 0.2 -0.3
C 1.201 -2.511 -2.724 0.5 2.1 2.0
C 0.496 -3.544 -2.112 -5.0 -8.3 1.5
C 0.215 -3.474 -0.754 -47.4 -68.0 42.5
C 0.639 -2.374 -0.010 -4.2 -5.5 5.0
C -0.712 1.204 0.687 -0.7 -0.4 -0.1
C -0.435 1.991 1.805 -0.1 0.1 0.6
C -1.147 1.811 2.984 -0.1 -0.5 -0.7
C -2.145 0.842 3.056 0.6 0.7 -0.1
C -2.426 0.056 1.945 -0.1 -0.1 0.2
C -1.711 0.238 0.765 0.5 0.4 0.1
H -1.227 3.923 -1.979 0.0 -0.8 0.1
H -0.332 0.714 -1.350 -0.2 -0.3 -0.3
H 1.972 1.877 -0.018 0.1 0.0 0.1
H 2.912 -0.205 0.301 -0.4 0.0 -0.1
H 1.396 -0.229 1.201 -0.1 0.0 -0.1
H 2.164 -0.607 -2.453 0.0 -0.1 0.2
H 1.420 -2.559 -3.782 -0.3 -0.6 0.0
H 0.165 -4.394 -2.691 0.3 0.4 -0.2
H -0.502 -4.507 -0.125 55.8 80.5 -49.1
H 0.408 -2.312 1.045 0.1 0.3 0.2
H 0.337 2.748 1.748 0.1 0.2 0.0
H -0.928 2.428 3.843 0.0 0.1 0.3
H -2.699 0.704 3.973 -0.2 -0.2 0.2
H -3.198 -0.699 1.996 0.0 0.0 -0.1
H -1.921 -0.380 -0.098 -0.1 -0.2 -0.3

## Nc1ccc(C2CCCC2)cc1

27
positions, forces
N 3.132 -3.248 0.918 0.2 0.1 0.1
C 2.120 -2.353 0.549 -0.2 -0.4 -0.4
C 1.036 -2.777 -0.217 -0.7 0.0 -0.1
C 0.004 -1.896 -0.526 0.5 0.1 0.2
C 0.016 -0.575 -0.087 -0.3 -0.2 0.4
C -1.093 0.380 -0.436 -3.7 -1.9 -0.1
C -1.773 1.063 0.785 -70.0 -29.6 9.5
C -1.883 2.560 0.438 -4.4 -2.2 -1.0
C -1.712 2.616 -1.081 -0.5 -0.3 0.2
C -0.652 1.551 -1.331 0.0 0.7 0.8
C 1.107 -0.163 0.682 0.6 -0.5 0.2
C 2.141 -1.032 0.997 0.1 1.1 0.4
H 4.013 -2.803 1.116 0.0 -0.1 0.0
H 3.254 -4.011 0.274 -0.1 -0.1 -0.1
H 0.994 -3.801 -0.566 0.2 0.1 0.0
H -0.828 -2.248 -1.121 -0.2 -0.1 -0.2
H -1.855 -0.183 -0.982 0.8 0.3 0.0
H -1.197 0.902 1.693 -4.5 -2.1 1.3
H -2.955 0.539 0.988 80.8 35.4 -12.5
H -2.814 3.006 0.782 0.4 0.2 0.1
H -1.066 3.110 0.907 0.9 -0.5 0.8
H -1.429 3.604 -1.444 0.1 0.0 0.1
H -2.645 2.333 -1.575 0.2 0.1 0.3
H 0.322 1.918 -0.998 0.1 0.1 -0.1
H -0.555 1.255 -2.375 0.0 -0.3 0.1
H 1.152 0.856 1.045 0.1 0.3 0.1
H 2.972 -0.686 1.601 -0.3 -0.2 -0.2

## CC(C)CBC(=O)O

19
positions, forces
C 1.424 -1.063 1.458 -0.5 0.2 -0.1
C 0.408 -0.262 0.654 -0.6 -1.2 -2.8
C -0.963 -0.314 1.319 -6.7 -50.1 -130.5
C 0.316 -0.777 -0.783 1.2 0.0 -0.1
B -0.425 0.090 -1.834 0.0 -0.3 0.0
C -0.479 1.661 -1.678 -0.5 -0.9 0.3
O 0.471 2.330 -2.016 0.5 0.8 -0.1
O -1.601 2.207 -1.168 -0.1 0.4 0.0
H 2.416 -1.004 1.011 0.1 0.1 0.2
H 1.133 -2.115 1.493 0.1 -0.2 0.0
H 1.490 -0.700 2.484 0.2 0.1 0.3
H 0.740 0.780 0.624 0.0 0.1 0.0
H -1.699 0.272 0.768 0.1 -1.1 -2.2
H -0.926 0.028 2.214 6.5 52.7 137.8
H -1.318 -1.345 1.370 0.0 -0.5 -2.5
H -0.033 -1.813 -0.799 -0.1 0.1 0.0
H 1.328 -0.824 -1.225 -0.2 0.0 -0.1
H -0.826 -0.363 -2.858 0.0 0.2 0.0
H -1.461 3.166 -1.155 0.0 -0.2 -0.1

## C=C[C@@H](CC)OC(=O)Cc1ccc(N)cc1

33
positions, forces
C 0.498 -2.926 0.358 -0.8 0.2 -0.3
C -0.175 -1.921 0.912 -0.2 -0.9 -1.1
C -1.592 -1.587 0.568 0.2 -0.1 0.4
C -2.487 -1.459 1.786 2.7 -1.5 0.7
C -2.650 -2.785 2.513 47.6 -17.8 17.5
O -1.612 -0.289 -0.077 0.1 0.2 -0.7
C -1.283 -0.276 -1.381 -0.1 -1.3 0.2
O -1.125 -1.266 -2.051 -0.1 1.0 0.4
C -1.086 1.137 -1.870 0.5 -0.1 -0.6
C 0.265 1.636 -1.419 0.4 0.1 -0.2
C 1.432 1.116 -1.980 -0.6 -0.2 -0.4
C 2.682 1.531 -1.544 0.1 0.4 0.4
C 2.798 2.483 -0.529 -0.1 -0.3 -0.5
N 4.055 2.857 -0.046 0.3 0.0 0.1
C 1.635 3.003 0.037 -0.5 -0.1 -0.1
C 0.387 2.579 -0.404 0.4 -0.4 0.1
H 1.522 -3.135 0.629 0.4 0.0 0.1
H 0.038 -3.556 -0.393 0.2 0.4 0.5
H 0.298 -1.274 1.642 0.4 0.4 0.5
H -1.989 -2.324 -0.131 0.1 0.1 0.0
H -2.062 -0.707 2.453 0.0 0.3 0.1
H -3.456 -1.084 1.458 -0.6 -0.5 -0.1
H -3.081 -3.539 1.854 2.1 -1.0 0.6
H -1.596 -3.200 2.902 -53.7 20.8 -19.8
H -3.308 -2.676 3.373 1.9 -0.6 0.9
H -1.158 1.122 -2.955 0.1 0.0 0.3
H -1.871 1.771 -1.465 -0.5 0.4 0.3
H 1.361 0.371 -2.762 0.0 0.2 0.2
H 3.576 1.112 -1.988 0.0 0.0 -0.1
H 4.077 3.770 0.376 0.1 0.1 0.1
H 4.800 2.750 -0.714 -0.1 0.0 0.0
H 1.706 3.736 0.830 0.1 0.1 0.1
H -0.504 2.988 0.054 -0.1 0.2 0.1